## Bonds broken and formed (computed, isolated molecules, 298.15 K, bond dissociation enthalpies in kJ/mol, from a machine-learned potential, ±2 kJ/mol)

CC(=O)c1cncc(C#N)c1 + OO → N#Cc1cncc(C(=O)O)c1 + CO: ΔH -274.8 kJ/mol
  broken: C-C in CC(=O)c1cncc(C#N)c1 362.4, O-O in OO 209.5
  formed: C-O in N#Cc1cncc(C(=O)O)c1 462.6, C-O in CO 384.1

CC(=O)c1cncc(C(C)(C)C)c1 + CCl → CC(C)(C)C + CC(=O)c1cncc(Cl)c1: ΔH -1.9 kJ/mol
  broken: C-C in CC(=O)c1cncc(C(C)(C)C)c1 417.0, C-Cl in CCl 349.7
  formed: C-C in CC(C)(C)C 366.4, C-Cl in CC(=O)c1cncc(Cl)c1 402.2

CC(=O)c1cncc(C(C)=O)c1 + Cl → CC(=O)c1cncc(Cl)c1 + CC=O: ΔH 63.4 kJ/mol
  broken: C-C in CC(=O)c1cncc(C(C)=O)c1 407.4, Cl-H in Cl 431.1
  formed: C-Cl in CC(=O)c1cncc(Cl)c1 402.2, C-H in CC=O 372.9

CC(=O)c1cncc(C)c1 + O → CO + Cc1cncc(C=O)c1: ΔH 89.0 kJ/mol
  broken: C-C in CC(=O)c1cncc(C)c1 358.1, O-H in O 496.4
  formed: C-O in CO 384.1, C-H in Cc1cncc(C=O)c1 381.4